Computed bond dissociation enthalpies (gas phase, 298.15 K, some bonds left out, ±1.8 kJ/mol):

NCSCS:

| bond | radicals formed | bond dissociation enthalpy (kJ/mol) |
| --- | --- | --- |
| N-H | [NH]CSCS + [H] | 417.2 |
| C-H | NCS[CH]S + [H] | 373.8 |
| C-H | N[CH]SCS + [H] | 372.0 |
| S-H | NCSC[S] + [H] | 355.1 |
| C-N | [NH2] + [CH2]SCS | 333.0 |
| C-S | [CH2]N + [S]CS | 283.1 |
| C-S | NC[S] + [CH2]S | 278.5 |
| C-S | [CH2]SCN + [SH] | 275.6 |

NCSC[N+](=O)[O-]:

| bond | radicals formed | bond dissociation enthalpy (kJ/mol) |
| --- | --- | --- |
| N-H | [NH]CSC[N+](=O)[O-] + [H] | 427.9 |
| C-H | N[CH]SC[N+](=O)[O-] + [H] | 372.5 |
| C-H | NCS[CH][N+](=O)[O-] + [H] | 372.3 |
| C-N | [NH2] + [CH2]SC[N+](=O)[O-] | 345.4 |
| C-S | NC[S] + [CH2][N+](=O)[O-] | 306.5 |
| C-S | [CH2]N + O=[N+]([O-])C[S] | 297.6 |
| C-N | [CH2]SCN + O=[N+][O-] | 219.7 |

O=C(O)CCSCBr:

| bond | radicals formed | bond dissociation enthalpy (kJ/mol) |
| --- | --- | --- |
| O-H | [O]C(=O)CCSCBr + [H] | 462.0 |
| C-O | O=[C]CCSCBr + [OH] | 459.3 |
| C-H | O=C(O)C[CH]SCBr + [H] | 392.6 |
| C-H | O=C(O)[CH]CSCBr + [H] | 388.5 |
| C-H | O=C(O)CCS[CH]Br + [H] | 386.8 |
| C-C | O=[C]O + [CH2]CSCBr | 382.0 |
| C-C | [CH2]C(=O)O + [CH2]SCBr | 333.5 |
| C-S | [CH2]CC(=O)O + [S]CBr | 315.1 |
| C-S | O=C(O)CC[S] + [CH2]Br | 305.3 |
| C-Br | [CH2]SCCC(=O)O + [Br] | 262.0 |

O=C(O)CSCC(=O)O:

| bond | radicals formed | bond dissociation enthalpy (kJ/mol) |
| --- | --- | --- |
| O-H | [O]C(=O)CSCC(=O)O + [H] | 457.7 |
| C-O | O=[C]CSCC(=O)O + [OH] | 455.9 |
| C-H | O=C(O)[CH]SCC(=O)O + [H] | 361.5 |
| C-C | O=[C]O + [CH2]SCC(=O)O | 355.1 |
| C-S | [CH2]C(=O)O + O=C(O)C[S] | 294.0 |

O=C(O)CSCCl:

| bond | radicals formed | bond dissociation enthalpy (kJ/mol) |
| --- | --- | --- |
| O-H | [O]C(=O)CSCCl + [H] | 458.2 |
| C-O | O=[C]CSCCl + [OH] | 452.6 |
| C-H | O=C(O)CS[CH]Cl + [H] | 395.0 |
| C-H | O=C(O)[CH]SCCl + [H] | 367.6 |
| C-C | O=[C]O + [CH2]SCCl | 355.6 |
| C-Cl | [CH2]SCC(=O)O + [Cl] | 321.1 |
| C-S | O=C(O)C[S] + [CH2]Cl | 304.8 |
| C-S | [CH2]C(=O)O + [S]CCl | 292.6 |

O=C(O)CSCO:

| bond | radicals formed | bond dissociation enthalpy (kJ/mol) |
| --- | --- | --- |
| C-O | O=[C]CSCO + [OH] | 454.3 |
| O-H | [O]CSCC(=O)O + [H] | 443.3 |
| C-O | [CH2]SCC(=O)O + [OH] | 374.1 |
| C-H | O=C(O)CS[CH]O + [H] | 373.9 |
| C-C | O=[C]O + [CH2]SCO | 356.3 |
| C-H | O=C(O)[CH]SCO + [H] | 348.0 |
| C-S | O=C(O)C[S] + [CH2]O | 310.1 |
| C-S | [CH2]C(=O)O + OC[S] | 290.8 |

O=C(O)CSC[N+](=O)[O-]:

| bond | radicals formed | bond dissociation enthalpy (kJ/mol) |
| --- | --- | --- |
| O-H | [O]C(=O)CSC[N+](=O)[O-] + [H] | 462.2 |
| C-O | O=[C]CSC[N+](=O)[O-] + [OH] | 454.1 |
| C-H | O=C(O)CS[CH][N+](=O)[O-] + [H] | 383.6 |
| C-H | O=C(O)[CH]SC[N+](=O)[O-] + [H] | 373.3 |
| C-C | O=[C]O + [CH2]SC[N+](=O)[O-] | 358.9 |
| C-S | O=C(O)C[S] + [CH2][N+](=O)[O-] | 309.3 |
| C-S | [CH2]C(=O)O + O=[N+]([O-])C[S] | 296.0 |
| C-N | [CH2]SCC(=O)O + O=[N+][O-] | 221.2 |

O=C(O)CSC[SiH3]:

| bond | radicals formed | bond dissociation enthalpy (kJ/mol) |
| --- | --- | --- |
| C-O | O=[C]CSC[SiH3] + [OH] | 449.9 |
| Si-H | O=C(O)CSC[SiH2] + [H] | 385.7 |
| C-H | O=C(O)CS[CH][SiH3] + [H] | 374.3 |
| C-H | O=C(O)[CH]SC[SiH3] + [H] | 356.8 |
| C-C | O=[C]O + [CH2]SC[SiH3] | 347.9 |
| C-Si | [CH2]SCC(=O)O + [SiH3] | 330.0 |
| C-S | O=C(O)C[S] + [CH2][SiH3] | 301.6 |
| C-S | [CH2]C(=O)O + [SiH3]C[S] | 274.2 |